Computed bond strengths (isolated molecules, 298.15 K, ±2 kJ/mol):

NCc1ncno1:

bond: radicals formed; bond dissociation enthalpy (kJ/mol)
- C-H: NCc1n[c]no1 + hydrogen atom ([H]); 496.7
- C-C: [CH2]N + [c]1ncno1; 444.1
- N-H: [NH]Cc1ncno1 + hydrogen atom ([H]); 424.6
- C-H: N[CH]c1ncno1 + hydrogen atom ([H]); 330.6
- C-N: amino radical ([NH2]) + [CH2]c1ncno1; 319.4

Brc1cscc1-c1ccccc1:

- C-C: Brc1[c]csc1 + phenyl radical ([c]1ccccc1); 508.2
- C-H: Brc1[c]scc1-c1ccccc1 + hydrogen atom ([H]); 498.1
- C-H: Brc1cs[c]c1-c1ccccc1 + hydrogen atom ([H]); 493.4
- C-H: Brc1cscc1-c1cc[c]cc1 + hydrogen atom ([H]); 472.4
- C-H: Brc1cscc1-c1c[c]ccc1 + hydrogen atom ([H]); 471.6
- C-H: Brc1cscc1-c1[c]cccc1 + hydrogen atom ([H]); 471.1
- C-Br: bromine atom ([Br]) + [c]1cscc1-c1ccccc1; 344.5